**Tautomeric equilibria (calculated, gas phase, 298.15 K, from a machine-learned potential, ±2 kJ/mol)**

| tautomer A | tautomer B | ΔH (A to B) (kJ/mol) | ΔG (A to B) (kJ/mol) | B at equilibrium (%) |
| --- | --- | --- | --- | --- |
| C#CCN(C)C(=O)C[N+](=O)[O-] | C#CCN(C)C(=O)C=[N+]([O-])O | 18 | 21 | <1 |
| C#CCN(C)C(=O)C[N+](=O)[O-] | C#CCN(C)C(O)=C=[N+]([O-])O | 211 | 210 | <1 |
| C#CCN(C)C(=O)C[N+](=O)[O-] | C#CCN(C)C(O)=C[N+](=O)[O-] | 24 | 28 | <1 |
| C=C(C)CC(=O)N(C)CC(F)(F)F | C=C(C)C=C(O)N(C)CC(F)(F)F | 77 | 80 | <1 |
| C=C(C)CC(=O)N(C)CCN | C=C(C)C=C(O)N(C)CCN | 74 | 78 | <1 |
| C=C(C)CN(C)C(C)=O | C=C(C)CN(C)C(=C)O | 101 | 104 | <1 |
| C=CCC(=O)N(C)C | C=CC=C(O)N(C)C | 73 | 78 | <1 |
| C=CCC(=O)N(C)CC | C=CC=C(O)N(C)CC | 74 | 77 | <1 |